Conformers, computed (isolated molecules, atoms numbered as in the SMILES, hydrogens last, ±0.1 kcal/mol)

C1CN[C@@H]2[C@@H](C1)CC[C@H]1CCSCC[C@H]12

conformer	shape	relative energy (kcal/mol)
1	C15 on C4 equatorial; C7 on C5 equatorial; N3 on C4 equatorial; C6 on C5 equatorial; C10 on C9 axial; C14 on C15 equatorial	0.00
2	C15 on C4 equatorial; C7 on C5 equatorial; N3 on C4 equatorial; C6 on C5 equatorial; C10 on C9 axial; C14 on C15 equatorial	1.04
3	C15 on C4 equatorial; C7 on C5 equatorial; N3 on C4 equatorial; C6 on C5 equatorial; C10 on C9 axial; C14 on C15 equatorial	1.63
4	differs in other angles	4.77
5	differs in other angles	7.55

C1CN[C@@H]2[C@H](C1)CC[C@@H]1CCSCC[C@@H]12

conformer	shape	relative energy (kcal/mol)
1	C15 on C4 equatorial; C7 on C5 axial; N3 on C4 axial; C6 on C5 equatorial; C10 on C9 axial; C14 on C15 equatorial	0.00
2	C15 on C4 axial; C7 on C5 equatorial; N3 on C4 equatorial; C6 on C5 axial; C10 on C9 equatorial; C14 on C15 axial	5.77
3	differs in other angles	6.96

O=C(C[SiH3])OC(=O)CC1CC1

conformer	shape	relative energy (kcal/mol)
1	O1-C2-C3-Si4 -97°; O1-C2-O5-C6 10°; C2-O5-C6-O7 -138°; O5-C6-C8-C9 40°; C6-C8-C9-C10 141°	0.00
2	O1-C2-C3-Si4 -115°; O1-C2-O5-C6 -141°; C2-O5-C6-O7 9°; O5-C6-C8-C9 172°; C6-C8-C9-C10 -156°	0.23
3	O1-C2-C3-Si4 -110°; O1-C2-O5-C6 -144°; C2-O5-C6-O7 9°; O5-C6-C8-C9 78°; C6-C8-C9-C10 -83°	0.35
4	O1-C2-C3-Si4 95°; O1-C2-O5-C6 9°; C2-O5-C6-O7 -137°; O5-C6-C8-C9 42°; C6-C8-C9-C10 143°	0.66

FC(F)[C@@H]1C[C@@H]2CNCN(Cc3cncc4cccnc34)[C@@H]2C1

conformer	shape	relative energy (kcal/mol)
1	F1-C2-C4-C5 -60°; C9-N10-C11-C12 -75°; N10-C11-C12-C13 100°; C5 on C6 axial; C11 on N10 equatorial; C23 on C22 equatorial	0.00
2	F1-C2-C4-C5 -60°; C9-N10-C11-C12 -76°; N10-C11-C12-C13 -41°; C5 on C6 axial; C11 on N10 equatorial; C23 on C22 equatorial	2.32
3	F1-C2-C4-C5 -180°; C9-N10-C11-C12 171°; N10-C11-C12-C13 -54°; C5 on C6 equatorial; C11 on N10 equatorial; C23 on C22 axial	2.67
4	F1-C2-C4-C5 57°; C9-N10-C11-C12 162°; N10-C11-C12-C13 101°; C5 on C6 equatorial; C11 on N10 equatorial; C23 on C22 axial	3.29
5	F1-C2-C4-C5 -180°; C9-N10-C11-C12 77°; N10-C11-C12-C13 -103°; C5 on C6 equatorial; C11 on N10 equatorial; C23 on C22 axial	3.46

FC(F)[C@@H]1C[C@@H]2CNCN(Cc3cncc4cccnc34)[C@H]2C1

conformer	shape	relative energy (kcal/mol)
1	F1-C2-C4-C5 -58°; C9-N10-C11-C12 -49°; N10-C11-C12-C13 94°; C5 on C6 equatorial; C11 on N10 equatorial; C23 on C22 equatorial	0.00
2	F1-C2-C4-C5 60°; C9-N10-C11-C12 160°; N10-C11-C12-C13 -47°; C5 on C6 equatorial; C11 on N10 equatorial; C23 on C22 equatorial	0.11
3	F1-C2-C4-C5 -59°; C9-N10-C11-C12 74°; N10-C11-C12-C13 25°; C5 on C6 equatorial; C11 on N10 equatorial; C23 on C22 equatorial	0.13
4	F1-C2-C4-C5 -58°; C9-N10-C11-C12 155°; N10-C11-C12-C13 -34°; C5 on C6 equatorial; C11 on N10 equatorial; C23 on C22 equatorial	0.18
5	F1-C2-C4-C5 65°; C9-N10-C11-C12 70°; N10-C11-C12-C13 63°; C5 on C6 equatorial; C11 on N10 equatorial; C23 on C22 equatorial	0.26

FC(F)[C@@H]1C[C@H]2CNCN(Cc3cncc4cccnc34)[C@H]2C1

conformer	shape	relative energy (kcal/mol)
1	F1-C2-C4-C5 -59°; C9-N10-C11-C12 -168°; N10-C11-C12-C13 62°; C5 on C6 equatorial; C11 on N10 equatorial; C23 on C22 axial	0.00
2	F1-C2-C4-C5 -59°; C9-N10-C11-C12 -80°; N10-C11-C12-C13 102°; C5 on C6 equatorial; C11 on N10 equatorial; C23 on C22 axial	1.10
3	F1-C2-C4-C5 -177°; C9-N10-C11-C12 167°; N10-C11-C12-C13 -40°; C5 on C6 equatorial; C11 on N10 axial; C23 on C22 axial	1.36
4	F1-C2-C4-C5 -177°; C9-N10-C11-C12 155°; N10-C11-C12-C13 104°; C5 on C6 equatorial; C11 on N10 axial; C23 on C22 axial	1.95
5	F1-C2-C4-C5 -59°; C9-N10-C11-C12 151°; N10-C11-C12-C13 104°; C5 on C6 equatorial; C11 on N10 axial; C23 on C22 axial	2.00